**Heats of reaction (computed, gas phase, 298.15 K, machine-learned potential, ±0.6 kcal/mol)**

reaction: ΔH (kcal/mol)
Nc1ccsn1 + ClCl -> Nc1cc(Cl)sn1 + Cl: -25.4
Nc1ccsn1 + O[N+](=O)[O-] -> Nc1cc([N+](=O)[O-])sn1 + O: -23.7
Nc1ccsn1 + O[N+](=O)[O-] -> Nc1nscc1[N+](=O)[O-] + O: -29.6
Nc1ccsn1 + ClCl -> Nc1nscc1Cl + Cl: -27.8
FCC(=S)OCOC(F)(F)F + C -> CC(=S)OCOC(F)(F)F + CF: 0.2
FCC(=S)OCOC(F)(F)F + C -> CCF + FC(F)(F)OCOC=S: 3.4
FCC(=S)OCOC(F)(F)F + ClCl -> FC(Cl)C(=S)OCOC(F)(F)F + Cl: -27.7
FCC(=S)OCOC(F)(F)F + ClCl -> FCC(=S)OC(Cl)OC(F)(F)F + Cl: -26.3
C#Cc1cnc(S)nc1 + ClCl -> C#Cc1cnc(S)nc1Cl + Cl: -29.6
C#Cc1cnc(S)nc1 + [H][H] -> C=Cc1cnc(S)nc1: -41.3
C#Cc1cnc(S)nc1 + O[N+](=O)[O-] -> C#Cc1cnc(S)nc1[N+](=O)[O-] + O: -22.7
C#Cc1cnc(S)nc1 + C -> C#C + Cc1cnc(S)nc1: 7.1